**Reaction enthalpies from bond strengths (calculated, gas phase, 298.15 K, bond dissociation enthalpies in kcal/mol, ±0.5 kcal/mol)**

CN(C)C(N)(C#N)CN + ammonia (N) -> CN(C)N + N#CC(N)CN: ΔH 25.6 kcal/mol
  broken: N-C in CN(C)C(N)(C#N)CN 63.5, N-H in ammonia (N) 107.2
  formed: N-N in CN(C)N 62.4, C-H in N#CC(N)CN 82.7